Heats of reaction, calculated (isolated molecules, 298.15 K, ±3 kJ/mol)

| reaction | heat of reaction (kJ/mol) |
| --- | --- |
| C#CCCCc1cccc(Cl)c1 ⇌ C#CCC=Cc1cccc(Cl)c1 + hydrogen, [H][H] | 116.4 |
| C#CC(Cl)C=Cc1cccc(Cl)c1 + hydrogen chloride, Cl ⇌ C#CCC=Cc1cccc(Cl)c1 + chlorine, ClCl | 107.5 |
| C#CCC=Cc1ccc(Cl)c(Cl)c1 + hydrogen chloride, Cl ⇌ C#CCC=Cc1cccc(Cl)c1 + chlorine, ClCl | 113.7 |
| acetylene, C#C + CCC=Cc1cccc(Cl)c1 ⇌ C#CCC=Cc1cccc(Cl)c1 + methane, C | -27.3 |
| C=CBCOC(F)(F)F + ethane, CC ⇌ C=C(C)BCOC(F)(F)F + methane, C | -25.7 |
| C=C(C)BC(Cl)OC(F)(F)F + hydrogen chloride, Cl ⇌ C=C(C)BCOC(F)(F)F + chlorine, ClCl | 118.7 |
| CC(C)(Cl)BCOC(F)(F)F ⇌ C=C(C)BCOC(F)(F)F + hydrogen chloride, Cl | 61.5 |
| CC(BCOC(F)(F)F)CCl ⇌ C=C(C)BCOC(F)(F)F + hydrogen chloride, Cl | 44.0 |
| C=CC=CC=CCC(C)=NC + water, O ⇌ C=CC=CC=CCC(C)=O + methylamine, CN | 2.6 |
| C=CC=CC=CCC(=O)CCl + hydrogen chloride, Cl ⇌ C=CC=CC=CCC(C)=O + chlorine, ClCl | 105.2 |
| CC(=O)CC=CC1C=CCCC1 ⇌ C=CC=CC=CCC(C)=O + ethylene, C=C | 143.7 |
| C=CC=CC(Cl)CCC(C)=O ⇌ C=CC=CC=CCC(C)=O + hydrogen chloride, Cl | 47.8 |
| CCc1nc(C(=O)O)cc(OC(C)=O)c1[N+](=O)[O-] + water, O ⇌ CCc1cc(OC(C)=O)cc(C(=O)O)n1 + nitric acid, O[N+](=O)[O-] | 91.5 |
| CC(=O)Oc1cc(C(=O)O)nc(C(C)Cl)c1 + hydrogen chloride, Cl ⇌ CCc1cc(OC(C)=O)cc(C(=O)O)n1 + chlorine, ClCl | 117.2 |
| CCc1cc(OC(C)=O)cc(C(=O)OC)n1 + water, O ⇌ CCc1cc(OC(C)=O)cc(C(=O)O)n1 + methanol, CO | 5.7 |
| CCc1cc(OC(C)=O)c([N+](=O)[O-])c(C(=O)O)n1 + water, O ⇌ CCc1cc(OC(C)=O)cc(C(=O)O)n1 + nitric acid, O[N+](=O)[O-] | 75.8 |